Tautomers (computed, gas phase, 298.15 K, ±1.5 to 3 kJ/mol)

tautomer A	tautomer B	ΔH (A to B) (kJ/mol)	ΔG (A to B) (kJ/mol)	B at equilibrium (%)
C#CC(=O)C(O)OC[N+](=O)[O-]	C#CC(O)C(=O)OC[N+](=O)[O-]	-43	-44	>99
C#CC(=O)C(O)OC=[N+]([O-])O	C#CC(O)C(=O)OC[N+](=O)[O-]	-97	-100	>99
C#CC(O)=C(O)OC=[N+]([O-])O	C#CC(O)C(=O)OC[N+](=O)[O-]	-140	-141	>99
C#CC(O)C(=O)OC=[N+]([O-])O	C#CC(O)C(=O)OC[N+](=O)[O-]	-70	-68	>99
N=C(O)C(=C=O)CCO	NC(=O)C(=C=O)CCO	-52	-51	>99
CN(Cc1ccccc1)C(O)=Cc1ccccc1	CN(Cc1ccccc1)C(=O)Cc1ccccc1	-84	-86	>99
CC(=O)OOC(O)=CC1CCC1	CC(=O)OOC(=O)CC1CCC1	-87	-87	>99
C=C(O)OOC(=O)CC1CCC1	CC(=O)OOC(=O)CC1CCC1	-97	-101	>99
OC(=Cc1ccccc1)C(O)C[SiH3]	O=C(C[SiH3])C(O)Cc1ccccc1	-44	-45	>99
OC(C[SiH3])=C(O)Cc1ccccc1	O=C(C[SiH3])C(O)Cc1ccccc1	-42	-41	>99
OC(=C[SiH3])C(O)Cc1ccccc1	O=C(C[SiH3])C(O)Cc1ccccc1	-43	-44	>99
O=C(Cc1ccccc1)C(O)C[SiH3]	O=C(C[SiH3])C(O)Cc1ccccc1	-10	-9	97
C=CC=C(O)N=[N+]=[N-]	C=CCC(=O)N=[N+]=[N-]	-63	-64	>99